Enthalpies of homolysis (computed, gas phase, 298.15 K, machine-learned potential, ±0.5 kcal/mol):

O=C(O)C1CCSCC1

bond	radicals formed	enthalpy of homolysis (kcal/mol)
C-O	O=[C]C1CCSCC1 + [OH]	109.1
C-C	O=[C]O + [CH]1CCSCC1	91.4
O-H	[O]C(=O)C1CCSCC1 + [H]	109.2
C-H	O=C(O)[C]1CCSCC1 + [H]	90.7
C-H	O=C(O)C1[CH]CSCC1 + [H]	99.4
C-H	O=C(O)C1C[CH]SCC1 + [H]	93.2

CC(C)Oc1cccs1

bond	radicals formed	enthalpy of homolysis (kcal/mol)
C-C	[CH3] + C[CH]Oc1cccs1	87.9
C-O	C[CH]C + [O]c1cccs1	52.8
C-O	CC(C)[O] + [c]1cccs1	103.4
C-H	[CH2]C(C)Oc1cccs1 + [H]	102.6
C-H	C[C](C)Oc1cccs1 + [H]	96.0
C-H	CC(C)Oc1[c]ccs1 + [H]	115.7
C-H	CC(C)Oc1c[c]cs1 + [H]	114.8
C-H	CC(C)Oc1cc[c]s1 + [H]	117.1

Cc1ccc(F)cc1F

bond	radicals formed	enthalpy of homolysis (kcal/mol)
C-C	[CH3] + Fc1[c]ccc(F)c1	106.9
C-F	Cc1cc[c]cc1F + [F]	126.2
C-F	Cc1[c]cc(F)cc1 + [F]	126.6
C-H	[CH2]c1ccc(F)cc1F + [H]	90.3
C-H	Cc1[c]cc(F)cc1F + [H]	113.2
C-H	Cc1c[c]c(F)cc1F + [H]	115.9
C-H	Cc1ccc(F)[c]c1F + [H]	117.8

CCC(Br)S(C)=O

bond	radicals formed	enthalpy of homolysis (kcal/mol)
C-C	[CH3] + [CH2]C(Br)S(C)=O	89.6
C-C	[CH2]C + CS(=O)[CH]Br	89.7
C-Br	CC[CH]S(C)=O + [Br]	68.8
C-S	CC[CH]Br + C[S]=O	52.2
C-S	CCC(Br)[S]=O + [CH3]	55.0
C-H	[CH2]CC(Br)S(C)=O + [H]	102.1
C-H	C[CH]C(Br)S(C)=O + [H]	97.3
C-H	CC[C](Br)S(C)=O + [H]	96.0
C-H	[CH2]S(=O)C(Br)CC + [H]	101.7